Deprotonation enthalpies, calculated (isolated molecules, 298.15 K, ±0.4 kcal/mol):

Cc1ccc(CN)cc1

ion formed	atom	deprotonation enthalpy (kcal/mol)
Cc1ccc(C[NH-])cc1	N	390.8

N#CCN

ion formed	atom	deprotonation enthalpy (kcal/mol)
N#C[CH-]N	C	376.0
N#CC[NH-]	N	380.7

NCC(F)(F)F

ion formed	atom	deprotonation enthalpy (kcal/mol)
[NH-]CC(F)(F)F	N	385.1